Reaction energies (computed, gas phase, 298.15 K, from a machine-learned potential, ±3 kJ/mol):

reaction: ΔH (kJ/mol) | Gibbs energy of reaction (kJ/mol)
- CC(Cl)c1cc(S)nc(O)n1 -> C=Cc1cc(S)nc(O)n1 + Cl: 56.7 | 11.5
- Oc1nc(S)cc(C(Br)CBr)n1 -> C=Cc1cc(S)nc(O)n1 + BrBr: 107.0 | 58.3